Distorted molecules: calculated positions (bohr) and forces (hartree/bohr, ±0.00018); atoms in the order of the SMILES, hydrogens last

CC(=O)NCC(=O)N(C)C[S@@](C)=O

Energy above the relaxed shape: 0.1781 hartree

atom x y z Fx Fy Fz
C1 7.794 4.123 0.340 -0.1025 -0.0753 0.1727
C2 6.245 1.740 -0.252 0.0198 -0.0343 -0.0331
O3 7.256 -0.071 -1.519 -0.0392 0.0567 0.0441
N4 3.736 1.689 0.452 0.1390 -0.1877 -0.1592
C5 2.326 -0.620 -0.257 -0.0486 0.0855 0.0602
C6 -0.427 -0.010 0.980 0.0516 -0.1560 -0.0710
O7 -0.887 1.727 2.158 -0.0243 0.1196 0.0679
N8 -2.135 -2.036 0.714 0.1268 -0.0084 -0.0641
C9 -1.459 -4.405 -0.622 -0.0508 -0.0325 0.0067
C10 -4.319 -1.861 1.763 -0.1238 -0.0254 0.1313
S11 -7.002 -1.148 -0.137 0.0072 0.0816 0.0480
C12 -5.546 2.116 -1.106 -0.1156 -0.0732 -0.0224
O13 -6.920 -2.640 -2.362 0.0012 -0.0438 -0.0625
H14 6.533 5.419 1.519 0.0128 -0.0125 -0.0168
H15 8.095 4.923 -1.177 0.0521 0.0793 -0.1494
H16 9.171 3.575 1.689 0.0275 -0.0011 -0.0043
H17 2.891 2.691 1.382 -0.1083 0.1563 0.1355
H18 1.937 -0.722 -2.130 0.0014 -0.0036 -0.0611
H19 3.113 -2.248 0.434 0.0193 -0.0400 0.0177
H20 -3.301 -5.141 -1.646 0.0349 0.0132 0.0285
H21 -0.675 -6.038 0.666 -0.0115 0.0374 -0.0234
H22 -0.350 -3.950 -2.212 0.0242 0.0001 -0.0108
H23 -4.937 -3.891 2.717 0.0150 0.0471 -0.0177
H24 -4.376 -0.310 3.430 0.0004 -0.0351 -0.0366
H25 -7.132 2.614 -2.280 -0.0034 0.0126 -0.0075
H26 -4.128 1.681 -2.223 0.0778 -0.0170 -0.0463
H27 -5.411 3.257 0.343 0.0169 0.0565 0.0735

COC(=O)/C=C/C=C\Br

Energy above the relaxed shape: 0.0105 hartree

atom x y z Fx Fy Fz
C1 -6.062 -2.265 1.590 -0.0058 -0.0321 -0.0123
O2 -3.893 -0.798 2.078 0.0234 0.0011 -0.0215
C3 -2.045 -1.036 0.258 -0.0254 -0.0261 -0.0279
O4 -2.289 -2.429 -1.638 0.0088 0.0384 0.0537
C5 0.116 0.625 0.864 0.0014 -0.0153 -0.0238
C6 2.068 0.639 -0.761 0.0280 0.0278 0.0195
C7 4.353 2.274 -0.285 -0.0445 -0.0291 -0.0070
C8 6.401 2.398 -1.690 0.0065 -0.0131 -0.0230
Br9 6.931 0.463 -4.719 -0.0033 0.0073 0.0123
H10 -5.557 -4.338 1.476 -0.0058 0.0231 0.0041
H11 -7.346 -1.899 3.121 -0.0031 -0.0007 0.0060
H12 -6.992 -1.801 -0.209 0.0072 0.0030 0.0051
H13 0.034 1.778 2.511 -0.0010 0.0046 0.0093
H14 2.050 -0.519 -2.407 -0.0017 -0.0077 -0.0090
H15 4.212 3.406 1.368 0.0038 0.0104 0.0115
H16 7.961 3.581 -1.285 0.0113 0.0083 0.0028

COCCP(=O)(O)O

Energy above the relaxed shape: 0.0233 hartree

atom x y z Fx Fy Fz
C1 -0.088 -4.826 -0.549 -0.0003 0.0001 0.0001
O2 -0.825 -2.331 0.068 0.0001 -0.0002 -0.0004
C3 -0.337 -0.626 -1.951 0.0005 -0.0002 0.0000
C4 -0.957 2.031 -1.071 -0.0003 -0.0003 0.0003
P5 0.918 2.851 1.648 0.0039 0.0048 0.0000
O6 3.634 2.708 1.170 0.0015 -0.0015 -0.0007
O7 -0.203 1.169 3.838 -0.0002 -0.0008 0.0005
O8 -0.031 5.568 2.493 0.0717 0.0681 0.0013
H9 -1.139 -5.510 -2.189 0.0001 0.0001 0.0001
H10 1.933 -4.910 -0.955 0.0002 0.0000 0.0000
H11 -0.511 -6.009 1.072 -0.0001 0.0000 0.0000
H12 1.657 -0.745 -2.486 -0.0002 0.0000 0.0002
H13 -1.494 -1.147 -3.582 -0.0002 -0.0001 -0.0002
H14 -0.508 3.367 -2.570 0.0001 0.0003 -0.0003
H15 -2.957 2.208 -0.614 -0.0003 0.0000 0.0000
H16 -0.449 -0.532 3.190 -0.0002 0.0002 0.0000
H17 1.642 6.966 2.486 -0.0764 -0.0704 -0.0010

Nc1ccc(/C=C(/O)C[SiH3])cc1

Energy above the relaxed shape: 0.0708 hartree

atom x y z Fx Fy Fz
N1 1.476 -2.925 -7.495 0.1086 -0.0812 0.0816
C2 1.054 -2.637 -4.894 0.0416 -0.0177 0.0105
C3 2.449 -4.020 -3.062 -0.0279 0.0157 -0.0566
C4 1.976 -3.473 -0.603 0.0974 -0.1012 0.0454
C5 0.543 -1.702 0.314 -0.1067 0.1040 0.0116
C6 -0.041 -1.312 2.991 0.0230 -0.0134 0.0494
C7 -0.011 0.935 4.289 -0.0127 -0.0488 -0.0162
O8 -0.325 1.090 6.858 -0.0013 -0.0283 0.0130
C9 0.242 3.420 3.190 -0.0165 0.0273 -0.0342
Si10 -2.849 5.437 3.197 0.0275 -0.0238 -0.0414
C11 -0.971 -0.150 -1.474 0.0896 -0.0898 -0.0144
C12 -0.455 -0.768 -3.991 -0.0738 0.0627 -0.0241
H13 0.205 -2.389 -8.508 -0.0916 0.0334 -0.0750
H14 2.171 -4.778 -7.842 -0.0182 0.0404 -0.0026
H15 3.636 -5.486 -3.783 0.0093 -0.0083 0.0075
H16 3.153 -4.745 0.874 -0.0300 0.0306 -0.0320
H17 0.044 -3.059 4.273 -0.0045 0.0234 -0.0208
H18 -0.421 -0.631 7.637 0.0019 0.0299 -0.0194
H19 1.018 3.451 1.220 -0.0088 -0.0073 0.0168
H20 1.611 4.302 4.328 0.0183 0.0225 0.0161
H21 -2.345 7.872 1.907 -0.0006 0.0003 0.0062
H22 -3.720 5.564 5.673 -0.0139 0.0074 0.0315
H23 -4.684 4.049 1.552 0.0019 0.0035 0.0055
H24 -2.402 1.009 -0.946 -0.0355 0.0357 0.0159
H25 -1.661 0.296 -5.494 0.0229 -0.0170 0.0256